Proton affinity by substituent (computed, isolated molecules, 298.15 K, ±0.02 eV)

{"substituent": "bromo", "molecule": "Cc1cnccc1Br", "product": "Cc1c[nH+]ccc1Br", "proton_affinity_ev": 9.648}
{"substituent": "nitro", "molecule": "Cc1cnccc1[N+](=O)[O-]", "product": "Cc1c[nH+]ccc1[N+](=O)[O-]", "proton_affinity_ev": 9.219}
{"substituent": "vinyl", "molecule": "C=Cc1ccncc1C", "product": "C=Cc1cc[nH+]cc1C", "proton_affinity_ev": 9.939}
{"substituent": "methoxycarbonyl", "molecule": "COC(=O)c1ccncc1C", "product": "COC(=O)c1cc[nH+]cc1C", "proton_affinity_ev": 9.684}
{"substituent": "acetoxy", "molecule": "CC(=O)Oc1ccncc1C", "product": "CC(=O)Oc1cc[nH+]cc1C", "proton_affinity_ev": 9.916}
{"substituent": "methylsulfonyl", "molecule": "Cc1cnccc1S(C)(=O)=O", "product": "Cc1c[nH+]ccc1S(C)(=O)=O", "proton_affinity_ev": 9.418}
{"substituent": "trifluoromethyl", "molecule": "Cc1cnccc1C(F)(F)F", "product": "Cc1c[nH+]ccc1C(F)(F)F", "proton_affinity_ev": 9.408}
{"substituent": "aminomethyl", "molecule": "Cc1cnccc1CN", "product": "Cc1c[nH+]ccc1CN", "proton_affinity_ev": 10.074}
{"substituent": "carbamoyl", "molecule": "Cc1cnccc1C(N)=O", "product": "Cc1c[nH+]ccc1C(N)=O", "proton_affinity_ev": 9.670}
{"substituent": "amino", "molecule": "Cc1cnccc1N", "product": "Cc1c[nH+]ccc1N", "proton_affinity_ev": 10.294}
{"substituent": "hydroxymethyl", "molecule": "Cc1cnccc1CO", "product": "Cc1c[nH+]ccc1CO", "proton_affinity_ev": 9.988}
{"substituent": "hydroxy", "molecule": "Cc1cnccc1O", "product": "Cc1c[nH+]ccc1O", "proton_affinity_ev": 9.949}
{"substituent": "ethynyl", "molecule": "C#Cc1ccncc1C", "product": "C#Cc1cc[nH+]cc1C", "proton_affinity_ev": 9.770}
{"substituent": "dimethylamino", "molecule": "Cc1cnccc1N(C)C", "product": "Cc1c[nH+]ccc1N(C)C", "proton_affinity_ev": 10.344}
{"substituent": "H", "molecule": "3-methylpyridine, Cc1cccnc1", "product": "Cc1ccc[nH+]c1", "proton_affinity_ev": 9.778}
{"substituent": "mercapto", "molecule": "Cc1cnccc1S", "product": "Cc1c[nH+]ccc1S", "proton_affinity_ev": 9.913}
{"substituent": "chloro", "molecule": "Cc1cnccc1Cl", "product": "Cc1c[nH+]ccc1Cl", "proton_affinity_ev": 9.638}
{"substituent": "methoxy", "molecule": "COc1ccncc1C", "product": "COc1cc[nH+]cc1C", "proton_affinity_ev": 10.093}
{"substituent": "methyl", "molecule": "Cc1ccncc1C", "product": "Cc1cc[nH+]cc1C", "proton_affinity_ev": 9.946}
{"substituent": "acetyl", "molecule": "CC(=O)c1ccncc1C", "product": "CC(=O)c1cc[nH+]cc1C", "proton_affinity_ev": 9.629}